Computed effects of one substituent (gas phase, 298.15 K, ±0.02 eV)

Bond dissociation enthalpy:

{"substituent": "carbamoyl", "molecule": "NC(=O)C1CCN(C(F)(F)F)CC1", "product": "NC(=O)C1[CH]CN(C(F)(F)F)CC1 + [H]", "bond_dissociation_enthalpy_ev": 4.372}
{"substituent": "benzyl", "molecule": "FC(F)(F)N1CCC(Cc2ccccc2)CC1", "product": "FC(F)(F)N1C[CH]C(Cc2ccccc2)CC1 + [H]", "bond_dissociation_enthalpy_ev": 4.376}
{"substituent": "acetamido", "molecule": "CC(=O)NC1CCN(C(F)(F)F)CC1", "product": "CC(=O)NC1[CH]CN(C(F)(F)F)CC1 + [H]", "bond_dissociation_enthalpy_ev": 4.384}
{"substituent": "trifluoromethyl", "molecule": "FC(F)(F)C1CCN(C(F)(F)F)CC1", "product": "FC(F)(F)C1[CH]CN(C(F)(F)F)CC1 + [H]", "bond_dissociation_enthalpy_ev": 4.413}
{"substituent": "nitro", "molecule": "O=[N+]([O-])C1CCN(C(F)(F)F)CC1", "product": "O=[N+]([O-])C1[CH]CN(C(F)(F)F)CC1 + [H]", "bond_dissociation_enthalpy_ev": 4.457}

{"substituent": "H", "molecule": "CSSCOC(F)(F)F", "product": "CS[S] + [CH2]OC(F)(F)F", "bond_dissociation_enthalpy_ev": 2.505}
{"substituent": "propargyl", "molecule": "C#CCCSSCOC(F)(F)F", "product": "C#CCCS[S] + [CH2]OC(F)(F)F", "bond_dissociation_enthalpy_ev": 2.519}
{"substituent": "vinyl", "molecule": "C=CCSSCOC(F)(F)F", "product": "C=CCS[S] + [CH2]OC(F)(F)F", "bond_dissociation_enthalpy_ev": 2.541}
{"substituent": "formyl", "molecule": "O=CCSSCOC(F)(F)F", "product": "O=CCS[S] + [CH2]OC(F)(F)F", "bond_dissociation_enthalpy_ev": 2.548}
{"substituent": "4-pyridyl", "molecule": "FC(F)(F)OCSSCc1ccncc1", "product": "[CH2]OC(F)(F)F + [S]SCc1ccncc1", "bond_dissociation_enthalpy_ev": 2.550}

Loss of hydrogen chloride:

{"substituent": "2-hydroxyethyl", "molecule": "OCCCCC(Cl)Cl", "product": "OCCCC=CCl + Cl", "reaction_enthalpy_ev": 0.502}
{"substituent": "H", "molecule": "CCC(Cl)Cl", "product": "CC=CCl + Cl", "reaction_enthalpy_ev": 0.542}
{"substituent": "hydroxymethyl", "molecule": "OCCCC(Cl)Cl", "product": "OCCC=CCl + Cl", "reaction_enthalpy_ev": 0.556}
{"substituent": "amino", "molecule": "NCCC(Cl)Cl", "product": "NCC=CCl + Cl", "reaction_enthalpy_ev": 0.622}
{"substituent": "fluoro", "molecule": "FCCC(Cl)Cl", "product": "FCC=CCl + Cl", "reaction_enthalpy_ev": 0.642}